**Geometry, calculated (isolated molecules, Å, at the energy minimum)**

O=C(O)C(=O)CCC(=O)C(F)(F)F, C6H5F3O4

Rotational constants (GHz): 2.000, 0.354, 0.343

18
O=C(O)C(=O)CCC(=O)C(F)(F)F C6H5F3O4
O 0.8823 -3.4940 -0.2201
C 0.6516 -2.8034 0.7312
O 0.8935 -3.1533 1.9905
C 0.0218 -1.4093 0.6045
O -0.2248 -0.7934 1.6174
C -0.2692 -0.9220 -0.7812
C -0.7345 0.5182 -0.7873
C 0.3634 1.4527 -0.3537
O 1.4992 1.1261 -0.1410
C -0.0504 2.9316 -0.2035
F -1.0120 3.0453 0.7163
F -0.5429 3.3815 -1.3641
F 0.9624 3.6965 0.1477
H 0.6028 -2.4129 2.5471
H 0.6267 -1.0671 -1.3840
H -1.0258 -1.5835 -1.2077
H -1.5893 0.6667 -0.1263
H -1.0548 0.8203 -1.7858

O=C(O)C(=O)CCC(=O)C1CC1, C8H10O4

Rotational constants (GHz): 1.931, 0.490, 0.472

22
O=C(O)C(=O)CCC(=O)C1CC1 C8H10O4
O -3.7592 0.4398 -0.7456
C -2.8822 1.1910 -1.0644
O -2.8569 1.8688 -2.2095
C -1.6734 1.5007 -0.1687
O -0.9029 2.3641 -0.5314
C -1.5504 0.7521 1.1250
C -0.0998 0.4006 1.3997
C 0.4618 -0.4465 0.2802
O -0.1918 -0.6583 -0.7242
C 1.8320 -0.9743 0.4512
C 2.6923 -1.0371 -0.7960
C 2.1486 -2.2929 -0.2233
H -2.0505 2.4097 -2.1855
H -2.1784 -0.1335 1.0769
H -1.9443 1.3975 1.9131
H 0.0061 -0.1356 2.3438
H 0.5176 1.2989 1.4752
H 2.3224 -0.7542 1.3876
H 2.2281 -0.6616 -1.6949
H 3.7410 -0.8199 -0.6691
H 2.8181 -2.9556 0.3016
H 1.3218 -2.7538 -0.7415

O=C(O)C(=O)CCC(=O)C1CCC1, C9H12O4

Rotational constants (GHz): 1.886, 0.374, 0.358

25
O=C(O)C(=O)CCC(=O)C1CCC1 C9H12O4
O -1.0848 3.1867 3.2211
C -0.1904 3.0708 2.4326
O 0.9991 3.6547 2.5571
C -0.3134 2.2372 1.1478
O 0.6238 2.2358 0.3791
C -1.6062 1.5185 0.9219
C -1.4766 0.4633 -0.1554
C -0.5050 -0.6291 0.2487
O -0.0293 -0.6634 1.3636
C -0.1323 -1.6098 -0.8218
C 0.8522 -2.7415 -0.4835
C 1.5615 -2.4761 -1.8294
C 0.8993 -1.0817 -1.8644
H 1.5129 3.3963 1.7745
H -1.9255 1.0950 1.8723
H -2.3514 2.2731 0.6578
H -1.1338 0.8945 -1.0979
H -2.4437 -0.0017 -0.3573
H -1.0287 -1.9708 -1.3291
H 0.4372 -3.7308 -0.3108
H 1.4661 -2.4537 0.3677
H 1.1711 -3.1155 -2.6191
H 2.6474 -2.5137 -1.8449
H 1.5374 -0.3200 -1.4172
H 0.5134 -0.7179 -2.8134